# Computed conformers (isolated molecules, atoms numbered as in the SMILES, hydrogens last, ±0.1 kcal/mol)

## C=CCCN(C)/C=C/COC

conformer	shape	ΔE (kcal/mol)
1	C1-C2-C3-C4 114°; C2-C3-C4-N5 176°; C3-C4-N5-C6 69°; C4-N5-C7-C8 151°; C7-C8-C9-O10 -111°	0.00
2	C1-C2-C3-C4 115°; C2-C3-C4-N5 178°; C3-C4-N5-C6 -69°; C4-N5-C7-C8 -151°; C7-C8-C9-O10 112°	0.04
3	C1-C2-C3-C4 -115°; C2-C3-C4-N5 -176°; C3-C4-N5-C6 -68°; C4-N5-C7-C8 -150°; C7-C8-C9-O10 -117°	0.41
4	C1-C2-C3-C4 122°; C2-C3-C4-N5 -66°; C3-C4-N5-C6 83°; C4-N5-C7-C8 157°; C7-C8-C9-O10 116°	0.47
5	C1-C2-C3-C4 -114°; C2-C3-C4-N5 -174°; C3-C4-N5-C6 -73°; C4-N5-C7-C8 10°; C7-C8-C9-O10 118°	0.69

## C=CCCN(C)/C=C/[S@](C)=O

conformer	shape	ΔE (kcal/mol)
1	C1-C2-C3-C4 121°; C2-C3-C4-N5 -58°; C3-C4-N5-C6 -63°; C4-N5-C7-C8 -161°; C7-C8-S9-C10 113°	0.00
2	C1-C2-C3-C4 113°; C2-C3-C4-N5 178°; C3-C4-N5-C6 69°; C4-N5-C7-C8 158°; C7-C8-S9-C10 119°	0.32
3	C1-C2-C3-C4 -118°; C2-C3-C4-N5 64°; C3-C4-N5-C6 -86°; C4-N5-C7-C8 -164°; C7-C8-S9-C10 111°	0.41
4	C1-C2-C3-C4 116°; C2-C3-C4-N5 176°; C3-C4-N5-C6 78°; C4-N5-C7-C8 -8°; C7-C8-S9-C10 112°	0.95
5	C1-C2-C3-C4 118°; C2-C3-C4-N5 -64°; C3-C4-N5-C6 95°; C4-N5-C7-C8 -2°; C7-C8-S9-C10 112°	1.14

## C=CCCN(C)/C=C\[S@](C)=O

conformer	shape	ΔE (kcal/mol)
1	C1-C2-C3-C4 -112°; C2-C3-C4-N5 175°; C3-C4-N5-C6 84°; C4-N5-C7-C8 -11°; C7-C8-S9-C10 -142°	0.00
2	C1-C2-C3-C4 -111°; C2-C3-C4-N5 -55°; C3-C4-N5-C6 -66°; C4-N5-C7-C8 -153°; C7-C8-S9-C10 175°	0.22
3	C1-C2-C3-C4 -116°; C2-C3-C4-N5 61°; C3-C4-N5-C6 68°; C4-N5-C7-C8 165°; C7-C8-S9-C10 -156°	0.45
4	C1-C2-C3-C4 112°; C2-C3-C4-N5 173°; C3-C4-N5-C6 83°; C4-N5-C7-C8 -8°; C7-C8-S9-C10 -142°	0.61
5	C1-C2-C3-C4 -113°; C2-C3-C4-N5 -178°; C3-C4-N5-C6 -71°; C4-N5-C7-C8 -162°; C7-C8-S9-C10 -156°	1.21

## C=CCCN(C)/C=C/SC

conformer	shape	ΔE (kcal/mol)
1	C1-C2-C3-C4 -114°; C2-C3-C4-N5 -176°; C3-C4-N5-C6 -69°; C4-N5-C7-C8 -154°; C7-C8-S9-C10 -115°	0.00
2	C1-C2-C3-C4 -114°; C2-C3-C4-N5 -176°; C3-C4-N5-C6 -69°; C4-N5-C7-C8 -153°; C7-C8-S9-C10 107°	0.09
3	C1-C2-C3-C4 -119°; C2-C3-C4-N5 65°; C3-C4-N5-C6 -84°; C4-N5-C7-C8 -160°; C7-C8-S9-C10 -114°	0.45
4	C1-C2-C3-C4 -109°; C2-C3-C4-N5 -62°; C3-C4-N5-C6 86°; C4-N5-C7-C8 163°; C7-C8-S9-C10 116°	0.90
5	C1-C2-C3-C4 -119°; C2-C3-C4-N5 65°; C3-C4-N5-C6 -91°; C4-N5-C7-C8 4°; C7-C8-S9-C10 -105°	1.24

## C=CCCN(C)/C=C\SC

conformer	shape	ΔE (kcal/mol)
1	C1-C2-C3-C4 -116°; C2-C3-C4-N5 -173°; C3-C4-N5-C6 -78°; C4-N5-C7-C8 15°; C7-C8-S9-C10 -131°	0.00
2	C1-C2-C3-C4 -108°; C2-C3-C4-N5 -177°; C3-C4-N5-C6 81°; C4-N5-C7-C8 -22°; C7-C8-S9-C10 -75°	0.74
3	C1-C2-C3-C4 -115°; C2-C3-C4-N5 62°; C3-C4-N5-C6 -93°; C4-N5-C7-C8 19°; C7-C8-S9-C10 -132°	0.80
4	C1-C2-C3-C4 -121°; C2-C3-C4-N5 59°; C3-C4-N5-C6 65°; C4-N5-C7-C8 160°; C7-C8-S9-C10 -98°	0.99

## C=CCCN(C)/C=C/c1ccncc1

conformer	shape	ΔE (kcal/mol)
1	C1-C2-C3-C4 -114°; C2-C3-C4-N5 -61°; C3-C4-N5-C6 -66°; C4-N5-C7-C8 -159°; C7-C8-C9-C10 177°	0.00
2	C1-C2-C3-C4 -114°; C2-C3-C4-N5 -176°; C3-C4-N5-C6 -69°; C4-N5-C7-C8 -153°; C7-C8-C9-C10 -164°	0.13
3	C1-C2-C3-C4 -119°; C2-C3-C4-N5 63°; C3-C4-N5-C6 -86°; C4-N5-C7-C8 -160°; C7-C8-C9-C10 14°	0.43
4	C1-C2-C3-C4 0°; C2-C3-C4-N5 180°; C3-C4-N5-C6 72°; C4-N5-C7-C8 154°; C7-C8-C9-C10 -12°	0.72
5	C1-C2-C3-C4 1°; C2-C3-C4-N5 -178°; C3-C4-N5-C6 -70°; C4-N5-C7-C8 -153°; C7-C8-C9-C10 -162°	0.74